Calculated electron affinities of radicals (isolated molecules, 298.15 K, ±0.6 kcal/mol):

radical	anion	electron affinity (kcal/mol)
C=C[CH]C(=O)Nc1cccc(C)c1	C=C[CH-]C(=O)Nc1cccc(C)c1	43.2
C=CCC(=O)[N]c1cccc(C)c1	C=CCC(=O)[N-]c1cccc(C)c1	62.9
NC1(C=NC2=NN=C[N]2)CCCCC1	NC1(C=Nc2nnc[n-]2)CCCCC1	77.1
[NH]C(=O)c1ccccc1C(N)=O	[NH-]C(=O)c1ccccc1C(N)=O	85.0